Vibrations (calculated, gas phase, harmonic):

**CO[C@@H]1CN[C@H](C(F)F)[C@@H]([N+](=O)[O-])C1, C7H12F2N2O3**

Vibrational wavenumbers, cm⁻¹: 22, 50, 72, 78, 86, 130, 164, 209, 217, 264, 282, 322, 342, 372, 406, 453, 539, 545, 560, 691, 728, 742, 766, 816, 862, 892, 921, 950, 974, 999, 1045, 1090, 1119, 1135, 1150, 1153, 1177, 1186, 1189, 1210, 1232, 1280, 1308, 1311, 1353, 1365, 1375, 1384, 1387, 1396, 1402, 1411, 1454, 1478, 1486, 1494, 1509, 1517, 1521, 1606, 3000, 3009, 3044, 3061, 3067, 3070, 3095, 3109, 3115, 3141, 3149, 3523
Zero-point energy: 548 kJ/mol
Entropy at 298.15 K (vibrations below 60 cm^-1 counted as 60): 489.3 J/(mol K)
Rotational constants (GHz): 0.847, 0.552, 0.418

**CO[C@@H]1CN[C@H](C(F)F)[C@H]([N+](=O)[O-])C1, C7H12F2N2O3**

Vibrational wavenumbers, cm⁻¹: 58, 76, 92, 108, 123, 148, 183, 211, 232, 248, 341, 355, 369, 399, 413, 437, 539, 552, 573, 617, 676, 719, 799, 848, 862, 886, 932, 950, 980, 989, 1063, 1090, 1101, 1123, 1146, 1150, 1161, 1182, 1190, 1220, 1258, 1275, 1276, 1328, 1350, 1359, 1376, 1382, 1385, 1394, 1400, 1412, 1449, 1474, 1483, 1488, 1505, 1512, 1516, 1612, 2998, 3011, 3028, 3044, 3060, 3080, 3112, 3118, 3125, 3150, 3158, 3511
Zero-point energy: 549 kJ/mol
Entropy at 298.15 K (vibrations below 60 cm^-1 counted as 60): 473.8 J/(mol K)
Rotational constants (GHz): 1.158, 0.552, 0.444

**CS(=O)(=O)C=C=CCF, C5H7FO2S**

Vibrational wavenumbers, cm⁻¹: 37, 57, 70, 143, 181, 211, 283, 315, 349, 398, 456, 512, 538, 576, 709, 752, 806, 865, 965, 976, 981, 1053, 1082, 1134, 1179, 1236, 1271, 1352, 1374, 1392, 1442, 1461, 1462, 1514, 2023, 3061, 3071, 3135, 3166, 3176, 3179, 3194
Zero-point energy: 306 kJ/mol
Entropy at 298.15 K (vibrations below 60 cm^-1 counted as 60): 419.3 J/(mol K)
Rotational constants (GHz): 3.760, 0.572, 0.565

**N=C(F)CCCl, C3H5ClFN**

Vibrational wavenumbers, cm⁻¹: 63, 124, 245, 300, 481, 526, 597, 701, 818, 877, 946, 988, 1045, 1080, 1191, 1250, 1292, 1340, 1425, 1463, 1497, 1770, 3052, 3092, 3105, 3159, 3534
Zero-point energy: 215 kJ/mol
Entropy at 298.15 K (vibrations below 60 cm^-1 counted as 60): 339.4 J/(mol K)
Rotational constants (GHz): 6.307, 1.525, 1.354

**C=C[C@@H](Br)CCP(C)C, C7H14BrP**

Vibrational wavenumbers, cm⁻¹: 27, 38, 71, 99, 167, 187, 194, 208, 217, 258, 270, 297, 318, 406, 460, 615, 654, 705, 729, 735, 803, 822, 858, 897, 938, 946, 961, 967, 1013, 1016, 1098, 1113, 1178, 1210, 1246, 1298, 1316, 1319, 1332, 1350, 1374, 1456, 1464, 1468, 1470, 1477, 1482, 1499, 1687, 3017, 3022, 3024, 3043, 3074, 3090, 3111, 3111, 3119, 3125, 3126, 3147, 3160, 3243
Zero-point energy: 509 kJ/mol
Entropy at 298.15 K (vibrations below 60 cm^-1 counted as 60): 469.0 J/(mol K)
Rotational constants (GHz): 1.625, 0.426, 0.366

**CN[C@@H](NC(C)=O)C(C)(C)n1nncc1/C(=N/O)OC, C11H20N6O3**

Vibrational wavenumbers, cm⁻¹: 25, 32, 45, 54, 65, 79, 86, 112, 118, 134, 150, 160, 191, 197, 218, 224, 234, 238, 273, 274, 309, 323, 335, 347, 354, 377, 395, 409, 415, 480, 502, 527, 547, 596, 627, 648, 667, 695, 715, 723, 828, 839, 868, 911, 928, 939, 959, 978, 990, 1014, 1015, 1025, 1044, 1061, 1104, 1118, 1142, 1152, 1167, 1178, 1179, 1198, 1219, 1233, 1244, 1256, 1276, 1285, 1309, 1362, 1373, 1389, 1404, 1406, 1409, 1424, 1444, 1460, 1480, 1486, 1487, 1492, 1495, 1498, 1499, 1505, 1512, 1513, 1517, 1528, 1539, 1601, 1701, 1736, 2999, 3054, 3057, 3065, 3067, 3083, 3085, 3131, 3134, 3140, 3143, 3150, 3154, 3158, 3175, 3176, 3283, 3532, 3631, 3844
Zero-point energy: 871 kJ/mol
Entropy at 298.15 K (vibrations below 60 cm^-1 counted as 60): 643.1 J/(mol K)
Rotational constants (GHz): 0.631, 0.201, 0.189